A distorted molecule, computed positions (Å), displacements from the relaxed shape (Å), forces (kJ/mol/Å, ±0.9) and work on the way back, half of force times distance (kJ/mol). Atoms in the order of the SMILES, hydrogens last

## COCCC(=C=O)OC(C)=O

{"atoms": ["C", "O", "C", "C", "C", "C", "O", "O", "C", "C", "O", "H", "H", "H", "H", "H", "H", "H", "H", "H", "H"],
 "positions": [[-0.459, -1.238, 2.083], [0.506, -0.602, 1.184], [0.977, -1.431, 0.213], [1.609, -0.601, -0.765], [0.811, 0.393, -1.658], [0.641, 0.397, -2.895], [0.499, 0.366, -4.04], [0.115, 1.398, -0.952], [-1.112, 1.124, -0.436], [-1.508, 2.139, 0.5], [-1.672, 0.127, -0.706], [-1.385, -1.454, 1.534], [-0.645, -0.584, 2.929], [0.054, -2.155, 2.48], [1.575, -2.272, 0.587], [0.085, -1.842, -0.308], [2.198, -1.281, -1.524], [2.445, 0.025, -0.303], [-1.531, 3.129, 0.106], [-2.557, 2.006, 0.886], [-0.847, 2.141, 1.384]],
 "displacements": [[-0.063, 0.01, 0.008], [0.016, -0.04, -0.034], [0.062, -0.041, 0.058], [-0.066, -0.064, 0.08], [0.002, -0.017, -0.048], [0.004, 0.058, 0.021], [-0.018, 0.09, 0.033], [-0.038, -0.038, -0.028], [-0.028, 0.004, -0.008], [0.02, -0.039, -0.029], [0.02, -0.009, 0.032], [-0.077, 0.075, -0.006], [0.001, -0.008, 0.039], [-0.016, -0.006, -0.004], [0.009, -0.09, 0.044], [0.036, 0.012, 0.021], [0.015, -0.088, 0.03], [0.0, 0.0, 0.009], [-0.12, -0.034, 0.023], [0.004, 0.002, 0.078], [0.041, 0.01, -0.024]],
 "forces": [[160.0, -47.9, -64.4], [-129.4, 91.8, 286.5], [-278.9, -175.5, -47.2], [441.2, 165.0, -406.5], [-0.9, -83.9, 646.9], [-30.1, -64.0, -346.0], [-8.6, 15.8, -125.5], [78.4, 114.3, -9.7], [171.1, -38.4, -69.1], [-186.4, 110.7, 256.0], [-157.9, -181.9, -42.4], [27.4, -10.8, 17.6], [3.6, 23.5, -20.3], [-79.6, 48.2, -32.2], [21.8, 27.4, -1.9], [32.3, -50.3, 21.7], [-103.0, 106.1, 124.4], [-101.3, -69.8, -33.5], [46.5, 63.9, -53.1], [103.5, -38.3, -49.5], [-9.8, -6.0, -51.6]],
 "work": [[5.5], [7.7], [6.4], [36.1], [14.8], [5.5], [1.3], [3.5], [2.2], [7.7], [1.4], [1.5], [0.5], [-0.6], [1.2], [-0.5], [3.6], [0.2], [4.5], [1.8], [-0.4]]}

Sum of the work: 104.0 kJ/mol. Energy above the relaxed shape: 103.2 kJ/mol